Proton affinities, computed (gas phase, 298.15 K, ±0.5 kcal/mol)

O=CC1CN(Br)CCO1:

ion formed: atom; proton affinity (kcal/mol)
- O=CC1C[NH+](Br)CCO1: N; 212.2
- [OH+]=CC1CN(Br)CCO1: O; 191.2
- O=CC1CN(Br)CC[OH+]1: O; 189.9

O=CC1CCN(F)C1:

- O=CC1CC[NH+](F)C1: N; 209.2
- [OH+]=CC1CCN(F)C1: O; 194.5

O=CC=CC=NOC(F)(F)F:

- O=CC=CC=[NH+]OC(F)(F)F: N; 195.6
- [OH+]=CC=CC=NOC(F)(F)F: O; 191.2
- O=CC=CC=N[OH+]C(F)(F)F: O; 160.3